Effects of one substituent, computed (gas phase, 298.15 K, machine-learned potential, ±0.6 kcal/mol):

Addition of hydrogen cyanide to the carbonyl group with C#N:

substituent: molecule; product; reaction enthalpy (kcal/mol)
hydroxy: CC(=O)OCC(=O)CO; CC(=O)OCC(O)(C#N)CO; -14.0
vinyl: C=CCC(=O)COC(C)=O; C=CCC(O)(C#N)COC(C)=O; -13.3
cyclopropyl: CC(=O)OCC(=O)CC1CC1; CC(=O)OCC(O)(C#N)CC1CC1; -13.3
2-hydroxyethyl: CC(=O)OCC(=O)CCCO; CC(=O)OCC(O)(C#N)CCCO; -12.4
trifluoromethyl: CC(=O)OCC(=O)CC(F)(F)F; CC(=O)OCC(O)(C#N)CC(F)(F)F; -11.0

Bond dissociation enthalpy:

substituent: molecule; product; bond dissociation enthalpy (kcal/mol)
2-hydroxyethyl: NC(CO)CCO; [NH2] + OC[CH]CCO; 87.8
ethyl: CCC(N)CO; CC[CH]CO + [NH2]; 88.9
benzyl: NC(CO)Cc1ccccc1; [NH2] + OC[CH]Cc1ccccc1; 89.3
trifluoromethyl: NC(CO)C(F)(F)F; [NH2] + OC[CH]C(F)(F)F; 91.2
chloro: NC(Cl)CO; [NH2] + OC[CH]Cl; 91.8

substituent: molecule; product; bond dissociation enthalpy (kcal/mol)
bromo: CC(=O)OCC(=O)N(C)CBr; CC(=O)O[CH]C(=O)N(C)CBr + [H]; 93.7
methoxycarbonyl: COC(=O)CN(C)C(=O)COC(C)=O; COC(=O)CN(C)C(=O)[CH]OC(C)=O + [H]; 94.0
vinyl: C=CCN(C)C(=O)COC(C)=O; C=CCN(C)C(=O)[CH]OC(C)=O + [H]; 94.3
dimethylamino: CC(=O)OCC(=O)N(C)CN(C)C; CC(=O)O[CH]C(=O)N(C)CN(C)C + [H]; 94.4
trifluoromethyl: CC(=O)OCC(=O)N(C)CC(F)(F)F; CC(=O)O[CH]C(=O)N(C)CC(F)(F)F + [H]; 94.5